Relaxed molecules, computed positions (Å). Atoms in no particular order

atom x y z
C1 -1.322 -2.101 0.059
H2 1.494 1.672 -0.680
N3 -0.416 1.842 0.140
C4 1.049 -2.595 -0.593
N5 -1.975 0.164 0.461
H6 3.091 -2.837 -1.105
H7 -2.364 2.518 0.452
C8 0.968 2.261 0.064
H9 2.754 -1.430 -0.050
C10 2.405 -2.024 -0.893
H11 -1.283 2.790 1.821
H12 -3.272 -1.406 0.657
H13 2.338 -1.347 -1.744
H14 -1.117 3.776 0.357
H15 -1.548 -3.153 0.018
C16 -1.351 2.782 0.729
C17 -0.048 -1.629 -0.224
H18 1.482 2.143 1.023
C19 -2.254 -1.133 0.406
N20 0.275 -0.338 -0.183
O21 0.812 -3.782 -0.639
H22 0.994 3.309 -0.219
C23 -0.713 0.515 0.144

Bonds of each atom but hydrogen, with their lengths:
C1: H15 1.077, C17 1.388, C19 1.388
N3: C8 1.448, C16 1.451, C23 1.360
C4: C10 1.502, C17 1.508, O21 1.211
N5: C19 1.328, C23 1.348
C8: H2 1.085, N3 1.448, H18 1.094, H22 1.086
C10: C4 1.502, H6 1.085, H9 1.089, H13 1.090
C16: N3 1.451, H7 1.083, H11 1.094, H14 1.087
C17: C1 1.388, C4 1.508, N20 1.331
C19: C1 1.388, N5 1.328, H12 1.083
N20: C17 1.331, C23 1.346
O21: C4 1.211
C23: N3 1.360, N5 1.348, N20 1.346

Double bond: C4=O21
Aromatic bonds: C1:C17, C1:C19, N5:C19, N5:C23, C17:N20, N20:C23

SMILES: CC(=O)c1ccnc(N(C)C)n1

Atoms in the order of the SMILES: C10, C4, O21, C17, C1, C19, N5, C23, N3, C8, C16, N20

atom x y z
H1 -0.933 1.757 -1.466
H2 0.687 -1.695 -0.154
O3 0.011 1.329 2.352
C4 -0.213 0.232 1.931
N5 -0.174 -0.055 0.545
O6 1.979 -0.101 -0.810
O7 -0.574 -0.806 2.677
H8 -0.409 0.184 -2.165
C9 -0.088 1.146 -1.773
H10 -0.632 -1.568 2.075
H11 -0.911 -1.540 -0.540
H12 0.513 1.664 -2.515
S13 0.974 0.877 -0.357
N14 -0.231 -1.422 0.199

Bonds of each atom but hydrogen, with their lengths:
O3: C4 1.196
C4: O3 1.196, N5 1.416, O7 1.328
N5: C4 1.416, S13 1.732, N14 1.411
O6: S13 1.474
O7: C4 1.328, H10 0.973
C9: H1 1.087, H8 1.087, H12 1.086, S13 1.790
S13: N5 1.732, O6 1.474, C9 1.790
N14: H2 1.021, N5 1.411, H11 1.011

Double bonds: O3=C4, O6=S13

SMILES: C[S@](=O)N(N)C(=O)O

Atoms in the order of the SMILES: C9, S13, O6, N5, N14, C4, O3, O7

atom x y z
H1 1.817 0.014 -0.820
H2 -2.513 -0.052 -3.137
H3 -3.165 -1.237 -2.004
O4 2.457 -0.958 2.723
H5 0.621 1.619 2.353
C6 0.677 1.328 1.306
H7 -3.212 0.481 -1.609
H8 1.431 1.942 0.813
N9 2.406 -0.303 1.710
H10 -0.286 1.515 0.835
C11 1.087 -0.598 -0.289
H12 1.441 -1.630 -0.332
C13 -1.308 -0.408 -1.447
C14 -0.219 -0.501 -0.937
C15 -2.618 -0.298 -2.083
H16 0.356 -0.774 1.751
C17 1.029 -0.142 1.171

Bonds of each atom but hydrogen, with their lengths:
O4: N9 1.207
C6: H5 1.088, H8 1.090, H10 1.088, C17 1.518
N9: O4 1.207, C17 1.487
C11: H1 1.091, H12 1.092, C14 1.461, C17 1.531
C13: C14 1.206, C15 1.460
C14: C11 1.461, C13 1.206
C15: H2 1.087, H3 1.090, H7 1.088, C13 1.460
C17: C6 1.518, N9 1.487, C11 1.531, H16 1.090

Double bond: O4=N9
Triple bond: C13#C14

SMILES: CC#CC[C@H](C)N=O

Atoms in the order of the SMILES: C15, C13, C14, C11, C17, C6, N9, O4